# Conformers (calculated, isolated molecules, atoms numbered as in the SMILES, hydrogens last, from a machine-learned potential, ±0.004 eV)

## C=C[C@H](CO)O/C=C\N

| conformer | shape | relative energy (eV) |
| --- | --- | --- |
| 1 | C1-C2-C3-C4 -108°; C2-C3-C4-O5 176°; C3-C4-O5-H16 68°; C2-C3-O6-C7 -139°; C3-O6-C7-C8 -118° | 0.000 |
| 2 | C1-C2-C3-C4 113°; C2-C3-C4-O5 -62°; C3-C4-O5-H16 -47°; C2-C3-O6-C7 -77°; C3-O6-C7-C8 -160° | 0.039 |
| 3 | C1-C2-C3-C4 -12°; C2-C3-C4-O5 176°; C3-C4-O5-H16 69°; C2-C3-O6-C7 -139°; C3-O6-C7-C8 -118° | 0.041 |
| 4 | C1-C2-C3-C4 -100°; C2-C3-C4-O5 67°; C3-C4-O5-H16 -58°; C2-C3-O6-C7 -165°; C3-O6-C7-C8 -148° | 0.052 |
| 5 | C1-C2-C3-C4 -120°; C2-C3-C4-O5 -62°; C3-C4-O5-H16 -50°; C2-C3-O6-C7 -159°; C3-O6-C7-C8 158° | 0.077 |

## C=C[C@H](CO)O/C=C/NC(C)=O

| conformer | shape | relative energy (eV) |
| --- | --- | --- |
| 1 | C1-C2-C3-C4 -123°; C2-C3-C4-O5 -61°; C3-C4-O5-H19 -57°; C2-C3-O6-C7 -66°; C3-O6-C7-C8 -143° | 0.000 |
| 2 | C1-C2-C3-C4 -126°; C2-C3-C4-O5 -61°; C3-C4-O5-H19 -56°; C2-C3-O6-C7 -67°; C3-O6-C7-C8 163° | 0.002 |
| 3 | C1-C2-C3-C4 -107°; C2-C3-C4-O5 64°; C3-C4-O5-H19 -55°; C2-C3-O6-C7 -68°; C3-O6-C7-C8 175° | 0.033 |
| 4 | C1-C2-C3-C4 -120°; C2-C3-C4-O5 -62°; C3-C4-O5-H19 -52°; C2-C3-O6-C7 -165°; C3-O6-C7-C8 -154° | 0.042 |
| 5 | C1-C2-C3-C4 -108°; C2-C3-C4-O5 64°; C3-C4-O5-H19 -58°; C2-C3-O6-C7 -70°; C3-O6-C7-C8 -147° | 0.046 |

## C=C[C@H](CO)O/C=C\O

| conformer | shape | relative energy (eV) |
| --- | --- | --- |
| 1 | C1-C2-C3-C4 -118°; C2-C3-C4-O5 174°; C3-C4-O5-H16 161°; C2-C3-O6-C7 -97°; C3-O6-C7-C8 -88°; hydrogen bond O9-H···O5 1.96 Å | 0.000 |
| 2 | C1-C2-C3-C4 -118°; C2-C3-C4-O5 178°; C3-C4-O5-H16 -82°; C2-C3-O6-C7 -100°; C3-O6-C7-C8 -94°; hydrogen bond O9-H···O5 2.02 Å | 0.012 |
| 3 | C1-C2-C3-C4 -14°; C2-C3-C4-O5 180°; C3-C4-O5-H16 53°; C2-C3-O6-C7 -77°; C3-O6-C7-C8 130° | 0.015 |
| 4 | C1-C2-C3-C4 -106°; C2-C3-C4-O5 64°; C3-C4-O5-H16 -57°; C2-C3-O6-C7 -68°; C3-O6-C7-C8 -167° | 0.020 |
| 5 | C1-C2-C3-C4 -120°; C2-C3-C4-O5 -61°; C3-C4-O5-H16 -53°; C2-C3-O6-C7 -158°; C3-O6-C7-C8 156° | 0.055 |

## C=C[C@H](CO)O/C=C/Oc1ccccc1

| conformer | shape | relative energy (eV) |
| --- | --- | --- |
| 1 | C1-C2-C3-C4 108°; C2-C3-C4-O5 175°; C3-C4-O5-H22 56°; C2-C3-O6-C7 -81°; C3-O6-C7-C8 9° | 0.000 |
| 2 | C1-C2-C3-C4 -118°; C2-C3-C4-O5 -179°; C3-C4-O5-H22 53°; C2-C3-O6-C7 -70°; C3-O6-C7-C8 163° | 0.021 |
| 3 | C1-C2-C3-C4 -110°; C2-C3-C4-O5 -61°; C3-C4-O5-H22 -57°; C2-C3-O6-C7 -74°; C3-O6-C7-C8 2° | 0.044 |
| 4 | C1-C2-C3-C4 -121°; C2-C3-C4-O5 -179°; C3-C4-O5-H22 51°; C2-C3-O6-C7 -71°; C3-O6-C7-C8 -137° | 0.079 |
| 5 | C1-C2-C3-C4 -121°; C2-C3-C4-O5 -179°; C3-C4-O5-H22 51°; C2-C3-O6-C7 -72°; C3-O6-C7-C8 -143° | 0.081 |